Conformers, calculated (gas phase, atoms numbered as in the SMILES, hydrogens last, ±0.1 kcal/mol):

**O=[N+]([O-])[C@@H]1C=C1CF**

conformer: shape | ΔE (kcal/mol)
- 1: O1-N2-C4-C5 35°; C5-C6-C7-F8 5° | 0.00
- 2: O1-N2-C4-C5 34°; C5-C6-C7-F8 145° | 0.52

**O=C(O)c1cccc(/C=C(\c2ncc(F)[nH]2)[N+](=O)[O-])c1S**

- 1: O1-C2-O3-H22 0°; O1-C2-C4-C5 170°; C7-C8-C9-C10 46°; C9-C10-C11-N12 26°; C9-C10-N17-O18 160°; hydrogen bond N16-H···O18 2.09 Å | 0.00
- 2: O1-C2-O3-H22 0°; O1-C2-C4-C5 -174°; C7-C8-C9-C10 -119°; C9-C10-C11-N12 28°; C9-C10-N17-O18 -20°; hydrogen bond N16-H···O19 2.13 Å | 0.61

**N#C[C@@H]1CCCC[C@@H]1C[C@@H]1CCCO1**

- 1: C7-C8-C9-C10 168°; C8-C9-C10-C11 -174°; C2 on C3 axial; C9 on C8 equatorial | 0.00
- 2: C7-C8-C9-C10 177°; C8-C9-C10-C11 -59°; C2 on C3 axial; C9 on C8 equatorial | 1.59
- 3: C7-C8-C9-C10 93°; C8-C9-C10-C11 66°; C2 on C3 axial; C9 on C8 equatorial | 2.06
- 4: C7-C8-C9-C10 58°; C8-C9-C10-C11 -87°; C2 on C3 axial; C9 on C8 equatorial | 2.12
- 5: C7-C8-C9-C10 63°; C8-C9-C10-C11 168°; C2 on C3 equatorial; C9 on C8 axial | 2.19

**N#C[C@@H]1CCCC[C@@H]1C[C@H]1CCCO1**

- 1: C7-C8-C9-C10 -178°; C8-C9-C10-C11 -170°; C2 on C3 axial; C9 on C8 equatorial | 0.00
- 2: C7-C8-C9-C10 70°; C8-C9-C10-C11 169°; C2 on C3 axial; C9 on C8 equatorial | 1.96
- 3: C7-C8-C9-C10 168°; C8-C9-C10-C11 -55°; C2 on C3 axial; C9 on C8 equatorial | 2.49
- 4: C7-C8-C9-C10 87°; C8-C9-C10-C11 -64°; C2 on C3 axial; C9 on C8 equatorial | 3.22
- 5: C7-C8-C9-C10 -70°; C8-C9-C10-C11 66°; C2 on C3 axial; C9 on C8 equatorial | 4.05

**N#C[C@@H]1CCCC[C@H]1C[C@@H]1CCCO1**

- 1: C7-C8-C9-C10 54°; C8-C9-C10-C11 179°; C2 on C3 equatorial; C9 on C8 equatorial | 0.00
- 2: C7-C8-C9-C10 -141°; C8-C9-C10-C11 -180°; C2 on C3 equatorial; C9 on C8 equatorial | 1.27
- 3: C7-C8-C9-C10 -65°; C8-C9-C10-C11 -166°; C2 on C3 axial; C9 on C8 axial | 2.04
- 4: C7-C8-C9-C10 -59°; C8-C9-C10-C11 -59°; C2 on C3 axial; C9 on C8 axial | 2.33
- 5: C7-C8-C9-C10 -59°; C8-C9-C10-C11 83°; C2 on C3 equatorial; C9 on C8 equatorial | 2.58

**N#C[C@@H]1CCCC[C@H]1C[C@H]1CCCO1**

- 1: C7-C8-C9-C10 -59°; C8-C9-C10-C11 -172°; C2 on C3 equatorial; C9 on C8 equatorial | 0.00
- 2: C7-C8-C9-C10 81°; C8-C9-C10-C11 -176°; C2 on C3 equatorial; C9 on C8 equatorial | 0.36
- 3: C7-C8-C9-C10 -174°; C8-C9-C10-C11 166°; C2 on C3 axial; C9 on C8 axial | 0.96
- 4: C7-C8-C9-C10 -63°; C8-C9-C10-C11 -46°; C2 on C3 equatorial; C9 on C8 equatorial | 1.69
- 5: C7-C8-C9-C10 -169°; C8-C9-C10-C11 56°; C2 on C3 equatorial; C9 on C8 equatorial | 1.75